# Geometry of C1C[C@H]2CN[C@H](O[C@@H]3CCOC3)C[C@H]2CCN1, C13H24N2O2, calculated (isolated molecules, Å, at the energy minimum)

41
C13H24N2O2
C 2.132 2.555 -2.337
H 1.083 -1.722 -0.135
C -1.658 -2.311 -0.027
C -0.059 0.818 1.655
O 1.765 3.442 -3.384
H 0.136 -3.450 0.299
O 0.369 1.316 -1.161
C -0.938 -0.969 0.152
H -0.054 2.566 -3.858
H 2.228 1.534 -2.722
C 0.987 2.582 -1.299
H 0.749 -1.926 2.172
H 0.130 4.550 -1.552
H -1.810 -2.454 -1.099
C -0.204 -1.552 2.552
H -0.933 -3.131 3.825
H 0.291 -1.177 -1.613
C 0.345 3.475 -3.397
H -0.674 1.593 1.179
N 1.240 0.682 1.002
H -1.278 -4.416 -0.059
C -1.167 -2.706 2.849
C -0.025 3.539 -1.924
H 0.037 4.340 -3.977
H -2.173 -2.286 2.937
H 1.328 2.939 -0.324
C 0.423 -0.962 -0.551
C 1.129 0.371 -0.398
H 0.020 -1.053 3.499
H -0.569 -4.542 2.225
H -2.653 -2.263 0.423
H -1.040 3.221 -1.703
N -1.208 -3.827 1.912
H -1.551 -0.217 -0.355
H 2.143 0.319 -0.807
C -0.936 -3.547 0.504
H -1.823 -0.309 1.980
H 1.822 1.490 1.163
C -0.811 -0.509 1.611
H 0.113 1.114 2.690
H 3.093 2.884 -1.947

Rotational constants (GHz): 1.276, 0.215, 0.204